**Conformers of C[S@@](=O)[C@H]1CC[C@@H](c2cccs2)C1=O, computed (gas phase, atoms numbered as in the SMILES, hydrogens last, machine-learned potential, ±0.4 kJ/mol)**

conformer: shape | energy above the lowest (kJ/mol)
1: C1-S2-C4-C5 -178°; C6-C7-C8-C9 55° | 0.00
2: C1-S2-C4-C5 179°; C6-C7-C8-C9 89° | 6.99
3: C1-S2-C4-C5 -178°; C6-C7-C8-C9 134° | 8.03
4: C1-S2-C4-C5 -66°; C6-C7-C8-C9 -145° | 9.92